A relaxed molecule, calculated positions (Å). Atoms in no particular order

atom	x (Å)	y (Å)	z (Å)
F1	1.97	0.89	-1.78
C2	-0.62	-0.42	0.95
H3	-1.17	1.60	-2.20
H4	-0.94	-2.11	-0.44
H5	-0.40	1.58	1.84
C6	-0.64	-0.36	-1.55
H7	-0.66	-2.57	2.73
C8	0.89	1.41	-2.37
F9	0.83	0.90	-3.61
C10	-0.45	1.07	0.89
O11	0.53	-0.85	3.11
C12	0.53	-1.04	1.70
H13	-0.20	2.83	-0.21
H14	1.51	-0.91	1.24
C15	-0.39	1.12	-1.60
C16	-0.75	-1.04	-0.41
C17	-0.34	1.76	-0.24
H18	1.15	-2.86	2.79
C19	0.34	-2.18	2.60
H20	-0.74	-0.87	-2.49
H21	-1.52	-0.65	1.54
F22	1.09	2.72	-2.49

Bonds of each atom but hydrogen, with their lengths:
F1: C8 1.34
C2: C10 1.50, C12 1.51, C16 1.50, H21 1.10
C6: C15 1.50, C16 1.33, H20 1.07
C8: F1 1.34, F9 1.34, C15 1.52, F22 1.33
F9: C8 1.34
C10: C2 1.50, H5 1.08, C17 1.33
O11: C12 1.42, C19 1.44
C12: C2 1.51, O11 1.42, H14 1.09, C19 1.46
C15: H3 1.09, C6 1.50, C8 1.52, C17 1.50
C16: C2 1.50, H4 1.09, C6 1.33
C17: C10 1.33, H13 1.08, C15 1.50
C19: H7 1.08, O11 1.44, C12 1.46, H18 1.07
F22: C8 1.33

Double bonds: C6=C16, C10=C17

SMILES: FC(F)(F)[C@H]1C=C[C@@H]([C@@H]2CO2)C=C1

Atoms in the order of the SMILES: F1, C8, F22, F9, C15, C6, C16, C2, C12, C19, O11, C10, C17